**Conformers, calculated (isolated molecules, atoms numbered as in the SMILES, hydrogens last, from a machine-learned potential, ±0.1 kcal/mol)**

O=C(O)C[C@@H]1C[N@@]1C(F)(F)F

conformer	shape	relative energy (kcal/mol)
1	O1-C2-O3-H12 0°; O1-C2-C4-C5 0°; C2-C4-C5-C6 -90°; C6-N7-C8-F9 35°	0.00
2	O1-C2-O3-H12 0°; O1-C2-C4-C5 15°; C2-C4-C5-C6 155°; C6-N7-C8-F9 -83°	0.10
3	O1-C2-O3-H12 1°; O1-C2-C4-C5 -148°; C2-C4-C5-C6 145°; C6-N7-C8-F9 157°	0.78
4	O1-C2-O3-H12 0°; O1-C2-C4-C5 -167°; C2-C4-C5-C6 -91°; C6-N7-C8-F9 -86°	1.33

C=C[C@@H](CCO)O/C=C/OC(C)=O

conformer	shape	relative energy (kcal/mol)
1	C1-C2-C3-C4 8°; C2-C3-C4-C5 -180°; C3-C4-C5-O6 66°; C4-C5-O6-H22 -142°; C2-C3-O7-C8 140°; hydrogen bond O6-H···O13 2.04 Å	0.00
2	C1-C2-C3-C4 -116°; C2-C3-C4-C5 62°; C3-C4-C5-O6 -76°; C4-C5-O6-H22 67°; C2-C3-O7-C8 81°	1.02
3	C1-C2-C3-C4 112°; C2-C3-C4-C5 -65°; C3-C4-C5-O6 -179°; C4-C5-O6-H22 62°; C2-C3-O7-C8 75°	1.97
4	C1-C2-C3-C4 119°; C2-C3-C4-C5 -64°; C3-C4-C5-O6 76°; C4-C5-O6-H22 -64°; C2-C3-O7-C8 66°	2.02
5	C1-C2-C3-C4 120°; C2-C3-C4-C5 -66°; C3-C4-C5-O6 179°; C4-C5-O6-H22 61°; C2-C3-O7-C8 67°	2.98

C=C[C@@H](CCO)O/C=C\OC(C)=O

conformer	shape	relative energy (kcal/mol)
1	C1-C2-C3-C4 120°; C2-C3-C4-C5 179°; C3-C4-C5-O6 -77°; C4-C5-O6-H22 52°; C2-C3-O7-C8 74°	0.00
2	C1-C2-C3-C4 115°; C2-C3-C4-C5 -64°; C3-C4-C5-O6 -61°; C4-C5-O6-H22 178°; C2-C3-O7-C8 68°	2.38
3	C1-C2-C3-C4 117°; C2-C3-C4-C5 -175°; C3-C4-C5-O6 62°; C4-C5-O6-H22 70°; C2-C3-O7-C8 71°	2.43
4	C1-C2-C3-C4 119°; C2-C3-C4-C5 -174°; C3-C4-C5-O6 63°; C4-C5-O6-H22 69°; C2-C3-O7-C8 72°	2.48
5	C1-C2-C3-C4 109°; C2-C3-C4-C5 -64°; C3-C4-C5-O6 -62°; C4-C5-O6-H22 176°; C2-C3-O7-C8 170°	3.03

NC/C(=N/O)c1cncnc1O

conformer	shape	relative energy (kcal/mol)
1	H13-N1-C2-C3 172°; N1-C2-C3-N4 95°; C3-N4-O5-H17 178°; C2-C3-C6-C7 -132°; N10-C11-O12-H20 178°; hydrogen bond O12-H···N1 1.73 Å	0.00
2	H13-N1-C2-C3 -54°; N1-C2-C3-N4 8°; C3-N4-O5-H17 178°; C2-C3-C6-C7 -116°; N10-C11-O12-H20 0°	2.80
3	H13-N1-C2-C3 74°; N1-C2-C3-N4 -128°; C3-N4-O5-H17 177°; C2-C3-C6-C7 -127°; N10-C11-O12-H20 0°	2.95
4	H13-N1-C2-C3 -58°; N1-C2-C3-N4 75°; C3-N4-O5-H17 178°; C2-C3-C6-C7 -131°; N10-C11-O12-H20 1°	3.24
5	H13-N1-C2-C3 78°; N1-C2-C3-N4 132°; C3-N4-O5-H17 -179°; C2-C3-C6-C7 127°; N10-C11-O12-H20 1°	3.89

O=C(/C=C\[C@@H](O)Br)C(F)F

conformer	shape	relative energy (kcal/mol)
1	O1-C2-C3-C4 -1°; C3-C4-C5-O6 -25°; C4-C5-O6-H14 43°; O1-C2-C8-F9 123°; hydrogen bond O6-H···O1 1.72 Å	0.00
2	O1-C2-C3-C4 3°; C3-C4-C5-O6 150°; C4-C5-O6-H14 -178°; O1-C2-C8-F9 -122°	1.53
3	O1-C2-C3-C4 8°; C3-C4-C5-O6 147°; C4-C5-O6-H14 -177°; O1-C2-C8-F9 161°	3.45
4	O1-C2-C3-C4 -16°; C3-C4-C5-O6 79°; C4-C5-O6-H14 -82°; O1-C2-C8-F9 124°; hydrogen bond O6-H···O1 2.12 Å	4.70
5	O1-C2-C3-C4 176°; C3-C4-C5-O6 137°; C4-C5-O6-H14 -178°; O1-C2-C8-F9 121°	5.26